# Computed bond dissociation enthalpy by substituent (isolated molecules, 298.15 K, machine-learned potential, ±0.5 kcal/mol)

substituent: molecule; product; bond dissociation enthalpy (kcal/mol)
amino: NN1CCC(C2CC2)C1; NN1C[CH]C(C2CC2)C1 + [H]; 97.7
mercapto: SN1CCC(C2CC2)C1; SN1C[CH]C(C2CC2)C1 + [H]; 97.7
vinyl: C=CN1CCC(C2CC2)C1; C=CN1C[CH]C(C2CC2)C1 + [H]; 97.9
ethynyl: C#CN1CCC(C2CC2)C1; C#CN1C[CH]C(C2CC2)C1 + [H]; 98.0
bromo: BrN1CCC(C2CC2)C1; BrN1C[CH]C(C2CC2)C1 + [H]; 98.0
acetoxy: CC(=O)ON1CCC(C2CC2)C1; CC(=O)ON1C[CH]C(C2CC2)C1 + [H]; 98.1
nitro: O=[N+]([O-])N1CCC(C2CC2)C1; O=[N+]([O-])N1C[CH]C(C2CC2)C1 + [H]; 98.8
methoxycarbonyl: COC(=O)N1CCC(C2CC2)C1; COC(=O)N1C[CH]C(C2CC2)C1 + [H]; 99.3